# Conformers (computed, gas phase, atoms numbered as in the SMILES, hydrogens last, machine-learned potential, ±0.4 kJ/mol)

## CCc1cnc(/C(SC)=C(\C)n2cnnn2)cn1

{"conformer": "1", "shape": "C1-C2-C3-C4 -108°; N5-C6-C7-S8 -134°; C6-C7-S8-C9 -139°; C7-C10-N12-C13 55°", "relative_energy_kj_per_mol": 0.00}
{"conformer": "2", "shape": "C1-C2-C3-C4 108°; N5-C6-C7-S8 124°; C6-C7-S8-C9 -47°; C7-C10-N12-C13 47°", "relative_energy_kj_per_mol": 1.00}
{"conformer": "3", "shape": "C1-C2-C3-C4 -110°; N5-C6-C7-S8 130°; C6-C7-S8-C9 -49°; C7-C10-N12-C13 -54°", "relative_energy_kj_per_mol": 1.14}
{"conformer": "4", "shape": "C1-C2-C3-C4 -113°; N5-C6-C7-S8 -59°; C6-C7-S8-C9 -32°; C7-C10-N12-C13 47°", "relative_energy_kj_per_mol": 2.68}

## CCc1cnc(C=O)c2ccc(N)c(NC(C)=O)c12

{"conformer": "1", "shape": "C1-C2-C3-C4 -99°; N5-C6-C7-O8 178°; C11-C12-N13-H29 25°; C12-C14-N15-C16 -88°; C14-N15-C16-C17 10°", "relative_energy_kj_per_mol": 0.00}
{"conformer": "2", "shape": "C1-C2-C3-C4 -88°; N5-C6-C7-O8 -179°; C11-C12-N13-H29 -140°; C12-C14-N15-C16 -59°; C14-N15-C16-C17 -175°; hydrogen bond N13-H···O18 1.94 Å", "relative_energy_kj_per_mol": 0.47}
{"conformer": "3", "shape": "C1-C2-C3-C4 87°; N5-C6-C7-O8 180°; C11-C12-N13-H29 12°; C12-C14-N15-C16 58°; C14-N15-C16-C17 176°; hydrogen bond N13-H···O18 1.93 Å", "relative_energy_kj_per_mol": 1.10}
{"conformer": "4", "shape": "C1-C2-C3-C4 90°; N5-C6-C7-O8 -180°; C11-C12-N13-H29 25°; C12-C14-N15-C16 -78°; C14-N15-C16-C17 1°", "relative_energy_kj_per_mol": 4.43}

## CCc1cnc(C[C@]23CC[C@H]2S[C@H](C)N3)nn1

{"conformer": "1", "shape": "C1-C2-C3-C4 -90°; N5-C6-C7-C8 -96°; C6-C7-C8-C9 159°; hydrogen bond N15-H···N16 2.20 Å", "relative_energy_kj_per_mol": 0.00}
{"conformer": "2", "shape": "C1-C2-C3-C4 -87°; N5-C6-C7-C8 76°; C6-C7-C8-C9 159°; hydrogen bond N15-H···N5 2.21 Å", "relative_energy_kj_per_mol": 0.32}
{"conformer": "3", "shape": "C1-C2-C3-C4 169°; N5-C6-C7-C8 -100°; C6-C7-C8-C9 160°; hydrogen bond N15-H···N16 2.20 Å", "relative_energy_kj_per_mol": 2.18}
{"conformer": "4", "shape": "C1-C2-C3-C4 175°; N5-C6-C7-C8 75°; C6-C7-C8-C9 158°; hydrogen bond N15-H···N5 2.21 Å", "relative_energy_kj_per_mol": 2.87}
{"conformer": "5", "shape": "C1-C2-C3-C4 88°; N5-C6-C7-C8 -91°; C6-C7-C8-C9 49°", "relative_energy_kj_per_mol": 6.87}

## CCc1cnc(CCN2CC[C@]34CNCS[C@H]3CCC[C@H]4C2)nn1

{"conformer": "1", "shape": "C1-C2-C3-C4 96°; N5-C6-C7-C8 -69°; C6-C7-C8-N9 -59°; C7-C8-N9-C10 -53°; C8 on N9 equatorial; C13 on C12 axial; C17 on C12 equatorial; C20 on C21 equatorial; C11 on C12 axial; C21 on C12 equatorial; C18 on C17 axial; C11 on C12 equatorial; C13 on C12 axial; S16 on C17 equatorial; C22 on C21 equatorial", "relative_energy_kj_per_mol": 0.00}
{"conformer": "2", "shape": "C1-C2-C3-C4 -96°; N5-C6-C7-C8 -109°; C6-C7-C8-N9 50°; C7-C8-N9-C10 68°; C8 on N9 equatorial; C13 on C12 axial; C17 on C12 equatorial; C20 on C21 equatorial; C11 on C12 axial; C21 on C12 equatorial; C18 on C17 axial; C11 on C12 equatorial; C13 on C12 axial; S16 on C17 equatorial; C22 on C21 equatorial", "relative_energy_kj_per_mol": 0.96}
{"conformer": "3", "shape": "C1-C2-C3-C4 -105°; N5-C6-C7-C8 -74°; C6-C7-C8-N9 176°; C7-C8-N9-C10 73°; C8 on N9 equatorial; C13 on C12 axial; C17 on C12 equatorial; C20 on C21 equatorial; C11 on C12 axial; C21 on C12 equatorial; C18 on C17 axial; C11 on C12 equatorial; C13 on C12 axial; S16 on C17 equatorial; C22 on C21 equatorial", "relative_energy_kj_per_mol": 6.62}
{"conformer": "4", "shape": "C1-C2-C3-C4 87°; N5-C6-C7-C8 -85°; C6-C7-C8-N9 -177°; C7-C8-N9-C10 167°; C8 on N9 equatorial; C13 on C12 axial; C17 on C12 equatorial; C20 on C21 equatorial; C11 on C12 axial; C21 on C12 equatorial; C18 on C17 axial; C11 on C12 equatorial; C13 on C12 axial; S16 on C17 equatorial; C22 on C21 equatorial", "relative_energy_kj_per_mol": 7.37}
{"conformer": "5", "shape": "C1-C2-C3-C4 97°; N5-C6-C7-C8 -132°; C6-C7-C8-N9 85°; C7-C8-N9-C10 172°; C8 on N9 equatorial; C13 on C12 axial; C17 on C12 equatorial; C20 on C21 equatorial; C11 on C12 axial; C21 on C12 equatorial; C18 on C17 axial; C11 on C12 equatorial; C13 on C12 axial; S16 on C17 equatorial; C22 on C21 equatorial", "relative_energy_kj_per_mol": 8.68}